Calculated positions (Å), relaxed molecules. Atoms in the order of the SMILES, hydrogens last

C#CC[C@@](O)(C#N)CC1CCC1:

25
C#CC[C@@](O)(C#N)CC1CCC1
C -4.16 1.68 -1.18
C -3.10 1.20 -1.49
C -1.78 0.63 -1.76
C -1.09 0.19 -0.45
O -1.03 1.26 0.46
C -1.85 -0.94 0.14
N -2.45 -1.82 0.59
C 0.34 -0.25 -0.74
C 1.10 -0.74 0.48
C 1.62 0.27 1.53
C 2.90 -0.58 1.65
C 2.57 -1.19 0.27
H -5.11 2.09 -0.94
H -1.14 1.37 -2.24
H -1.88 -0.23 -2.43
H -1.92 1.62 0.55
H 0.31 -1.04 -1.49
H 0.86 0.60 -1.18
H 0.55 -1.54 0.98
H 1.01 0.44 2.41
H 1.83 1.23 1.06
H 3.85 -0.07 1.77
H 2.80 -1.33 2.44
H 2.76 -2.25 0.10
H 3.03 -0.61 -0.53

Bonds of each atom but hydrogen, with their lengths:
C1: C2 1.20, H13 1.06
C2: C1 1.20, C3 1.46
C3: C2 1.46, C4 1.54, H14 1.09, H15 1.09
C4: C3 1.54, O5 1.41, C6 1.48, C8 1.52
O5: C4 1.41, H16 0.96
C6: C4 1.48, N7 1.16
N7: C6 1.16
C8: C4 1.52, C9 1.52, H17 1.09, H18 1.09
C9: C8 1.52, C10 1.55, C12 1.55, H19 1.09
C10: C9 1.55, C11 1.54, H20 1.08, H21 1.09
C11: C10 1.54, C12 1.54, H22 1.08, H23 1.09
C12: C9 1.55, C11 1.54, H24 1.09, H25 1.09

Triple bonds: C1#C2, C6#N7

Angles: C1–C2–C3 176°, C2–C3–C4 111°, C3–C4–O5 111°, C3–C4–C6 109°, C3–C4–C8 110°, O5–C4–C6 110°, O5–C4–C8 108°, C6–C4–C8 110°, C4–C6–N7 179°, C4–C8–C9 114°, C8–C9–C10 120°, C8–C9–C12 117°, C10–C9–C12 88°, C9–C10–C11 88°, C10–C11–C12 88°, C9–C12–C11 88°

C=C[C@@H](OC(=O)CCl)SC:

19
C=C[C@@H](OC(=O)CCl)SC
C -1.12 -1.88 1.12
C -0.41 -1.97 0.00
C 0.04 -0.82 -0.83
O -0.54 0.38 -0.31
C -0.68 1.39 -1.19
O -0.49 1.31 -2.37
C -1.16 2.64 -0.49
Cl 0.04 3.18 0.71
S 1.85 -0.69 -0.89
C 2.19 -0.50 0.87
H -1.40 -2.76 1.67
H -1.45 -0.92 1.50
H -0.09 -2.94 -0.37
H -0.25 -0.94 -1.87
H -1.29 3.42 -1.22
H -2.09 2.44 0.04
H 3.27 -0.39 0.95
H 1.71 0.40 1.25
H 1.87 -1.36 1.43

Bonds of each atom but hydrogen, with their lengths:
C1: C2 1.33, H11 1.07, H12 1.08
C2: C1 1.33, C3 1.49, H13 1.09
C3: C2 1.49, O4 1.43, S9 1.82, H14 1.09
O4: C3 1.43, C5 1.35
C5: O4 1.35, O6 1.20, C7 1.51
O6: C5 1.20
C7: C5 1.51, Cl8 1.78, H15 1.08, H16 1.09
Cl8: C7 1.78
S9: C3 1.82, C10 1.80
C10: S9 1.80, H17 1.09, H18 1.09, H19 1.07

Double bonds: C1=C2, C5=O6

Angles: C1–C2–C3 125°, C2–C3–O4 109°, C2–C3–S9 112°, O4–C3–S9 111°, C3–O4–C5 116°, O4–C5–O6 125°, O4–C5–C7 111°, O6–C5–C7 124°, C5–C7–Cl8 110°, C3–S9–C10 99°

C=CCO/C=C/[SiH3]:

17
C=CCO/C=C/[SiH3]
C -0.95 2.43 2.19
C 0.25 2.00 1.81
C 0.50 0.91 0.83
O -0.73 0.40 0.36
C -0.65 -0.60 -0.55
C 0.44 -1.18 -1.06
Si 0.28 -2.54 -2.29
H -1.04 3.23 2.91
H -1.85 1.99 1.80
H 1.15 2.45 2.22
H 1.09 1.29 -0.01
H 1.08 0.11 1.29
H -1.65 -0.91 -0.83
H 1.42 -0.84 -0.75
H 0.92 -2.19 -3.58
H 0.90 -3.79 -1.81
H -1.16 -2.78 -2.53

Bonds of each atom but hydrogen, with their lengths:
C1: C2 1.33, H8 1.08, H9 1.08
C2: C1 1.33, C3 1.49, H10 1.09
C3: C2 1.49, O4 1.41, H11 1.09, H12 1.09
O4: C3 1.41, C5 1.35
C5: O4 1.35, C6 1.34, H13 1.08
C6: C5 1.34, Si7 1.84, H14 1.08
Si7: C6 1.84, H15 1.48, H16 1.48, H17 1.48

Double bonds: C1=C2, C5=C6

Angles: C1–C2–C3 125°, C2–C3–O4 110°, C3–O4–C5 116°, O4–C5–C6 129°, C5–C6–Si7 120°

O=C(CB(O)O)/N=C\CO:

18
O=C(CB(O)O)/N=C\CO
O 1.50 -0.45 -0.11
C 0.41 -0.02 -0.48
C -0.03 1.39 -0.26
B 1.14 2.46 -0.38
O 0.78 3.75 -0.62
O 2.44 2.13 -0.22
N -0.47 -0.82 -1.21
C -1.05 -1.81 -0.67
C -0.92 -2.24 0.76
O -2.10 -2.95 1.08
H -0.88 1.63 -0.90
H -0.40 1.44 0.77
H 1.55 4.33 -0.64
H 2.52 1.18 -0.06
H -1.70 -2.43 -1.28
H -0.79 -1.36 1.41
H -0.03 -2.86 0.86
H -1.99 -3.35 1.95

Bonds of each atom but hydrogen, with their lengths:
O1: C2 1.23
C2: O1 1.23, C3 1.49, N7 1.40
C3: C2 1.49, B4 1.59, H11 1.09, H12 1.10
B4: C3 1.59, O5 1.36, O6 1.35
O5: B4 1.36, H13 0.96
O6: B4 1.35, H14 0.97
N7: C2 1.40, C8 1.27
C8: N7 1.27, C9 1.50, H15 1.09
C9: C8 1.50, O10 1.41, H16 1.10, H17 1.09
O10: C9 1.41, H18 0.96

Double bonds: O1=C2, N7=C8

Angles: O1–C2–C3 123°, O1–C2–N7 121°, C3–C2–N7 116°, C2–C3–B4 114°, C3–B4–O5 117°, C3–B4–O6 122°, O5–B4–O6 120°, C2–N7–C8 121°, N7–C8–C9 126°, C8–C9–O10 107°

CC(=O)CC[C@@H](Cl)C(C)C:

25
CC(=O)CC[C@@H](Cl)C(C)C
C 2.62 2.97 -0.07
C 1.38 2.18 0.28
O 0.27 2.62 0.12
C 1.62 0.80 0.86
C 0.36 -0.04 0.99
C -0.26 -0.43 -0.34
Cl 0.89 -1.51 -1.23
C -1.63 -1.08 -0.22
C -1.62 -2.37 0.59
C -2.27 -1.30 -1.59
H 3.12 2.49 -0.90
H 2.35 3.98 -0.34
H 3.32 2.97 0.77
H 2.08 0.94 1.84
H 2.37 0.28 0.25
H 0.57 -0.94 1.56
H -0.40 0.54 1.53
H -0.35 0.45 -0.98
H -2.23 -0.34 0.32
H -1.00 -3.12 0.10
H -2.63 -2.78 0.66
H -1.25 -2.23 1.60
H -1.71 -2.04 -2.16
H -2.30 -0.38 -2.16
H -3.29 -1.67 -1.47

Bonds of each atom but hydrogen, with their lengths:
C1: C2 1.51, H11 1.08, H12 1.08, H13 1.09
C2: C1 1.51, O3 1.20, C4 1.52
O3: C2 1.20
C4: C2 1.52, C5 1.52, H14 1.09, H15 1.10
C5: C4 1.52, C6 1.52, H16 1.09, H17 1.10
C6: C5 1.52, Cl7 1.81, C8 1.52, H18 1.09
Cl7: C6 1.81
C8: C6 1.52, C9 1.52, C10 1.53, H19 1.10
C9: C8 1.52, H20 1.09, H21 1.09, H22 1.08
C10: C8 1.53, H23 1.09, H24 1.08, H25 1.09

Double bond: C2=O3

Angles: C1–C2–O3 122°, C1–C2–C4 116°, O3–C2–C4 122°, C2–C4–C5 114°, C4–C5–C6 114°, C5–C6–Cl7 109°, C5–C6–C8 114°, Cl7–C6–C8 111°, C6–C8–C9 113°, C6–C8–C10 112°, C9–C8–C10 111°

C/N=C(/C)CCCl:

17
C/N=C(/C)CCCl
C 2.08 0.52 0.60
N 1.06 1.17 -0.21
C -0.13 0.74 -0.18
C -1.18 1.43 -1.00
C -0.61 -0.45 0.63
C -0.53 -1.72 -0.21
Cl -1.12 -3.13 0.70
H 2.04 -0.57 0.55
H 3.06 0.84 0.25
H 1.98 0.81 1.64
H -1.71 0.72 -1.63
H -0.71 2.19 -1.62
H -1.91 1.90 -0.35
H -1.64 -0.30 0.93
H -0.01 -0.58 1.53
H -1.14 -1.64 -1.11
H 0.49 -1.94 -0.51

Bonds of each atom but hydrogen, with their lengths:
C1: N2 1.46, H8 1.09, H9 1.09, H10 1.08
N2: C1 1.46, C3 1.27
C3: N2 1.27, C4 1.50, C5 1.52
C4: C3 1.50, H11 1.09, H12 1.09, H13 1.08
C5: C3 1.52, C6 1.52, H14 1.08, H15 1.09
C6: C5 1.52, Cl7 1.78, H16 1.09, H17 1.09
Cl7: C6 1.78

Double bond: N2=C3

Angles: C1–N2–C3 120°, N2–C3–C4 119°, N2–C3–C5 125°, C4–C3–C5 116°, C3–C5–C6 110°, C5–C6–Cl7 111°